## Isomers of C9H12NOP, computed (isolated molecules, 298.15 K, ±0.2 kcal/mol)

isomer,ΔH relative to the lowest isomer listed (kcal/mol)
CP(C)[C@H]1O[C@H]1c1ccncc1,0.9
CP(C)[C@H]1O[C@@H]1c1ccncc1,0.0